**Reaction enthalpies from bond strengths, calculated (isolated molecules, 298.15 K, bond dissociation enthalpies in kcal/mol, ±0.4 kcal/mol)**

CCC(C)S + C → CCC + CCS: ΔH 4.8 kcal/mol
  broken: C-C in CCC(C)S 82.8, C-H in C 104.7
  formed: C-C in CCC 89.0, C-H in CCS 93.7